Computed heats of reaction (gas phase, 298.15 K, ±3 kJ/mol)

reaction	type	reaction enthalpy (kJ/mol)
N#Cc1cc2ccc(Br)cc2o1 + ClCl -> N#Cc1oc2cc(Br)ccc2c1Cl + Cl	chlorination of the aromatic ring	-105.8